# Reaction enthalpies from bond strengths (calculated, isolated molecules, 298.15 K, bond dissociation enthalpies in kcal/mol, from a machine-learned potential, ±0.5 kcal/mol)

c1onc2c1CCCN2 + chlorine (ClCl) → hydrogen chloride (Cl) + ClC1CCNc2nocc21
Broken: H-C in c1onc2c1CCCN2 87.8, Cl-Cl in chlorine (ClCl) 57.8
Formed: H-Cl in hydrogen chloride (Cl) 103.0, C-Cl in ClC1CCNc2nocc21 72.7
ΔH = 145.6 - 175.7 = -30.1 kcal/mol

c1onc2c1NC2 + chloromethane (CCl) → methane (C) + ClC1Nc2conc21
Broken: H-C in c1onc2c1NC2 94.7, C-Cl in chloromethane (CCl) 83.6
Formed: H-C in methane (C) 104.7, C-Cl in ClC1Nc2conc21 77.5
ΔH = 178.3 - 182.2 = -3.9 kcal/mol